Conformers, computed (gas phase, atoms numbered as in the SMILES, hydrogens last, ±0.4 kJ/mol)

C=CC/C(O)=C\[SiH3]:

conformer	shape	energy above the lowest (kJ/mol)
1	C1-C2-C3-C4 -119°; C2-C3-C4-O5 -72°; C3-C4-O5-H13 177°	0.00
2	C1-C2-C3-C4 -108°; C2-C3-C4-O5 51°; C3-C4-O5-H13 -14°	0.72
3	C1-C2-C3-C4 -116°; C2-C3-C4-O5 80°; C3-C4-O5-H13 -177°	1.62
4	C1-C2-C3-C4 -13°; C2-C3-C4-O5 -63°; C3-C4-O5-H13 14°	4.95
5	C1-C2-C3-C4 -124°; C2-C3-C4-O5 -75°; C3-C4-O5-H13 -10°	9.54

C[P@](COC(=O)c1cc[nH]c1)n1cccn1:

conformer	shape	energy above the lowest (kJ/mol)
1	C1-P2-C3-O4 128°; P2-C3-O4-C5 -61°; C3-O4-C5-O6 1°; O4-C5-C7-C8 -180°; C1-P2-N12-C13 -132°	0.00
2	C1-P2-C3-O4 -178°; P2-C3-O4-C5 -84°; C3-O4-C5-O6 -3°; O4-C5-C7-C8 178°; C1-P2-N12-C13 -134°	2.47
3	C1-P2-C3-O4 -48°; P2-C3-O4-C5 -97°; C3-O4-C5-O6 -5°; O4-C5-C7-C8 178°; C1-P2-N12-C13 -155°	4.49
4	C1-P2-C3-O4 -176°; P2-C3-O4-C5 -174°; C3-O4-C5-O6 3°; O4-C5-C7-C8 -179°; C1-P2-N12-C13 -135°	5.57
5	C1-P2-C3-O4 72°; P2-C3-O4-C5 92°; C3-O4-C5-O6 1°; O4-C5-C7-C8 1°; C1-P2-N12-C13 -133°	6.42

CC(=O)/C=C/C=C/C=C\[S@](C)=O:

conformer	shape	energy above the lowest (kJ/mol)
1	C1-C2-C4-C5 0°; C4-C5-C6-C7 180°; C6-C7-C8-C9 -180°; C8-C9-S10-C11 123°	0.00
2	C1-C2-C4-C5 -2°; C4-C5-C6-C7 178°; C6-C7-C8-C9 176°; C8-C9-S10-C11 -116°	3.27
3	C1-C2-C4-C5 -180°; C4-C5-C6-C7 -180°; C6-C7-C8-C9 -179°; C8-C9-S10-C11 123°	3.57
4	C1-C2-C4-C5 179°; C4-C5-C6-C7 180°; C6-C7-C8-C9 -179°; C8-C9-S10-C11 120°	3.58

CC(=O)/C=C/C=C\C=C/[S@](C)=O:

conformer	shape	energy above the lowest (kJ/mol)
1	C1-C2-C4-C5 -179°; C4-C5-C6-C7 179°; C6-C7-C8-C9 -176°; C8-C9-S10-C11 120°	0.00
2	C1-C2-C4-C5 0°; C4-C5-C6-C7 179°; C6-C7-C8-C9 -179°; C8-C9-S10-C11 122°	0.80
3	C1-C2-C4-C5 180°; C4-C5-C6-C7 -180°; C6-C7-C8-C9 174°; C8-C9-S10-C11 -109°	1.17
4	C1-C2-C4-C5 0°; C4-C5-C6-C7 -179°; C6-C7-C8-C9 175°; C8-C9-S10-C11 -113°	1.59

CC(=O)/C=C/C=C\C=C\[S@](C)=O:

conformer	shape	energy above the lowest (kJ/mol)
1	C1-C2-C4-C5 0°; C4-C5-C6-C7 180°; C6-C7-C8-C9 179°; C8-C9-S10-C11 118°	0.00
2	C1-C2-C4-C5 178°; C4-C5-C6-C7 179°; C6-C7-C8-C9 179°; C8-C9-S10-C11 118°	4.31
3	C1-C2-C4-C5 -1°; C4-C5-C6-C7 179°; C6-C7-C8-C9 -179°; C8-C9-S10-C11 -121°	9.80
4	C1-C2-C4-C5 -180°; C4-C5-C6-C7 -180°; C6-C7-C8-C9 -178°; C8-C9-S10-C11 -119°	9.98
5	C1-C2-C4-C5 177°; C4-C5-C6-C7 -170°; C6-C7-C8-C9 39°; C8-C9-S10-C11 118°	11.54

CN[C@]1(C#N)CCCC[C@H]2CCO[C@]2(CN)C1:

conformer	shape	energy above the lowest (kJ/mol)
1	C1-N2-C3-C4 -58°; O13-C14-C15-N16 56°; C14-C15-N16-H37 -180°	0.00
2	C1-N2-C3-C4 46°; O13-C14-C15-N16 -56°; C14-C15-N16-H37 -170°	2.69
3	C1-N2-C3-C4 46°; O13-C14-C15-N16 53°; C14-C15-N16-H37 -51°	9.07
4	C1-N2-C3-C4 -65°; O13-C14-C15-N16 -53°; C14-C15-N16-H37 41°	10.36
5	C1-N2-C3-C4 48°; O13-C14-C15-N16 -55°; C14-C15-N16-H37 59°	12.38